Calculated positions (Å), relaxed molecules. Atoms in the order of the SMILES, hydrogens last

C=C[C@H](NC(C)=O)S/C=C/C#N

Angles: C1–C2–C3 125°, C2–C3–N4 114°, C2–C3–S8 106°, N4–C3–S8 113°, C3–N4–C5 122°, N4–C5–C6 115°, N4–C5–O7 122°, C6–C5–O7 122°, C3–S8–C9 99°, S8–C9–C10 122°, C9–C10–C11 121°, C10–C11–N12 179°

C3 [C@H]: H16, N4, S8 anticlockwise seen from C2
C9=C10 E: S8 and C11 on opposite sides

Positions:
C1 3.317 -0.951 -0.209
C2 2.507 -0.591 0.783
C3 1.030 -0.371 0.649
N4 0.565 -0.416 -0.703
C5 -0.602 -1.047 -1.039
C6 -1.015 -0.920 -2.480
O7 -1.258 -1.674 -0.227
S8 0.667 1.233 1.469
C9 -1.071 1.156 1.480
C10 -1.831 2.243 1.686
C11 -3.252 2.145 1.758
N12 -4.408 2.089 1.814
H13 2.950 -1.124 -1.211
H14 4.370 -1.103 -0.029
H15 2.901 -0.442 1.782
H16 0.476 -1.133 1.195
H17 0.990 0.205 -1.370
H18 -1.159 -1.917 -2.888
H19 -0.290 -0.381 -3.088
H20 -1.972 -0.404 -2.519
H21 -1.516 0.179 1.336
H22 -1.401 3.227 1.809

Cc1ccc([C@H]2C[C@@H]2/C=C/CC#N)cc1

Angles: C1–C2–C3 121°, C1–C2–C15 121°, C3–C2–C15 118°, C2–C3–C4 121°, C3–C4–C5 121°, C4–C5–C6 121°, C4–C5–C14 118°, C6–C5–C14 120°, C5–C6–C7 121°, C5–C6–C8 119°, C7–C6–C8 60°, C6–C7–C8 60°, C6–C8–C7 59°, C6–C8–C9 119°, C7–C8–C9 119°, C8–C9–C10 124°, C9–C10–C11 123°, C10–C11–C12 112°, C11–C12–N13 179°, C5–C14–C15 121°, C2–C15–C14 121°

C9=C10 E: C8 and C11 on opposite sides

Positions:
C1 -0.413 -1.831 4.796
C2 -0.009 -1.218 3.484
C3 1.297 -1.308 3.014
C4 1.664 -0.737 1.797
C5 0.729 -0.065 1.017
C6 1.105 0.560 -0.282
C7 1.997 -0.158 -1.245
C8 0.528 0.002 -1.566
C9 0.118 0.927 -2.631
C10 -0.946 0.752 -3.414
C11 -1.331 1.712 -4.504
C12 -2.683 2.249 -4.309
N13 -3.751 2.658 -4.147
C14 -0.584 0.028 1.487
C15 -0.945 -0.539 2.699
H16 0.411 -2.383 5.241
H17 -0.727 -1.063 5.503
H18 -1.250 -2.517 4.664
H19 2.040 -1.829 3.604
H20 2.685 -0.818 1.450
H21 1.202 1.639 -0.264
H22 2.332 -1.147 -0.974
H23 2.698 0.424 -1.826
H24 -0.083 -0.884 -1.452
H25 0.736 1.811 -2.768
H26 -1.581 -0.118 -3.285
H27 -0.631 2.547 -4.540
H28 -1.310 1.223 -5.478
H29 -1.326 0.542 0.889
H30 -1.969 -0.461 3.043

N[C@H]1COC(=O)[C@@H]1C(F)(F)F

Angles: N1–C2–C3 111°, N1–C2–C7 119°, C3–C2–C7 101°, C2–C3–O4 106°, C3–O4–C5 111°, O4–C5–O6 123°, O4–C5–C7 109°, O6–C5–C7 128°, C2–C7–C5 103°, C2–C7–C8 114°, C5–C7–C8 113°, C7–C8–F9 112°, C7–C8–F10 110°, C7–C8–F11 113°, F9–C8–F10 107°, F9–C8–F11 108°, F10–C8–F11 107°

Positions:
N1 0.392 0.019 2.021
C2 -0.339 0.087 0.779
C3 -0.913 1.483 0.563
O4 -1.144 1.606 -0.847
C5 -0.395 0.715 -1.538
O6 -0.395 0.648 -2.726
C7 0.407 -0.123 -0.545
C8 0.535 -1.563 -0.966
F9 -0.657 -2.115 -1.205
F10 1.108 -2.279 0.019
F11 1.285 -1.714 -2.050
H12 1.216 0.606 1.992
H13 0.696 -0.925 2.211
H14 -1.161 -0.628 0.827
H15 -0.195 2.245 0.873
H16 -1.854 1.645 1.077
H17 1.414 0.294 -0.485